**Tautomers (calculated, isolated molecules, 298.15 K, from a machine-learned potential, ±2 kJ/mol)**

tautomer A,tautomer B,ΔH (A to B) (kJ/mol),ΔG (A to B) (kJ/mol)
CC(C)N1CC([N+](=O)[O-])CC1=O,CC(C)N1CC([N+](=O)[O-])C=C1O,102,103
CC(C)N1CC([N+](=O)[O-])CC1=O,CC(C)N1CC(=[N+]([O-])O)C=C1O,126,125
CC(C)N1CC([N+](=O)[O-])CC1=O,CC(C)N1CC(=[N+]([O-])O)CC1=O,41,40
CC(C)N1CC(c2ccccc2)CC1=O,CC(C)N1CC(c2ccccc2)C=C1O,115,116
CC(C)N1CCCC1=O,CC(C)N1CCC=C1O,121,121
CC1CC(=O)N(C#N)C1,CC1C=C(O)N(C#N)C1,98,98
CC1CC(=O)N(C(C)(C)C)C1,CC1C=C(O)N(C(C)(C)C)C1,120,121
CC1CC(=O)N(C(F)(F)F)C1,CC1C=C(O)N(C(F)(F)F)C1,97,97